Calculated conformers (gas phase, atoms numbered as in the SMILES, hydrogens last, machine-learned potential, ±0.1 kcal/mol)

CN[C@H]1CN[C@@H]2CC[C@H](O)CCC[C@@H]2[C@H]1C

conformer: shape | relative energy (kcal/mol)
1: C1-N2-C3-C4 82°; C8-C9-O10-H31 174°; N2 on C3 axial; C7 on C6 axial; C13 on C14 equatorial; C16 on C15 equatorial | 0.00
2: C1-N2-C3-C4 83°; C8-C9-O10-H31 -61°; N2 on C3 axial; C7 on C6 axial; C13 on C14 equatorial; C16 on C15 equatorial | 0.52
3: C1-N2-C3-C4 77°; C8-C9-O10-H31 58° | 2.18
4: C1-N2-C3-C4 172°; C8-C9-O10-H31 -171°; N2 on C3 equatorial; C7 on C6 equatorial; C13 on C14 axial; C16 on C15 axial | 2.29
5: C1-N2-C3-C4 76°; C8-C9-O10-H31 -173° | 2.42

CO[C@](O)(CC#N)Cc1ccc(C#N)cc1

1: C1-O2-C3-O4 61°; O2-C3-O4-H20 64°; O2-C3-C5-C6 -55°; O2-C3-C8-C9 -65°; C3-C8-C9-C10 -94° | 0.00
2: C1-O2-C3-O4 61°; O2-C3-O4-H20 67°; O2-C3-C5-C6 -171°; O2-C3-C8-C9 68°; C3-C8-C9-C10 104° | 0.58
3: C1-O2-C3-O4 64°; O2-C3-O4-H20 54°; O2-C3-C5-C6 -58°; O2-C3-C8-C9 174°; C3-C8-C9-C10 -101° | 0.75
4: C1-O2-C3-O4 63°; O2-C3-O4-H20 63°; O2-C3-C5-C6 -44°; O2-C3-C8-C9 69°; C3-C8-C9-C10 -74° | 1.85
5: C1-O2-C3-O4 58°; O2-C3-O4-H20 62°; O2-C3-C5-C6 76°; O2-C3-C8-C9 -65°; C3-C8-C9-C10 -95° | 2.21

CC(=O)[C@H]1C[C@@](C(C)=O)(S(=O)(=O)NC2(S)CCNCC2)CCO1

1: C1-C2-C4-C5 -125°; C5-C6-C7-C8 -161°; C5-C6-S10-O11 -174°; C6-S10-N13-C14 -117°; S10-N13-C14-S15 179°; C2 on C4 equatorial; C7 on C6 axial; S10 on C6 equatorial; N13 on C14 equatorial; S15 on C14 axial | 0.00
2: C1-C2-C4-C5 -105°; C5-C6-C7-C8 -165°; C5-C6-S10-O11 -55°; C6-S10-N13-C14 -90°; S10-N13-C14-S15 109°; C2 on C4 equatorial; C7 on C6 axial; S10 on C6 equatorial; N13 on C14 equatorial; S15 on C14 axial | 2.77
3: C1-C2-C4-C5 -111°; C5-C6-C7-C8 35°; C5-C6-S10-O11 -64°; C6-S10-N13-C14 115°; S10-N13-C14-S15 -179° | 4.72
4: C1-C2-C4-C5 -108°; C5-C6-C7-C8 -13°; C5-C6-S10-O11 176°; C6-S10-N13-C14 -80°; S10-N13-C14-S15 90°; C2 on C4 equatorial; C7 on C6 axial; S10 on C6 equatorial; N13 on C14 equatorial; S15 on C14 axial | 6.16
5: C1-C2-C4-C5 -106°; C5-C6-C7-C8 -61°; C5-C6-S10-O11 51°; C6-S10-N13-C14 144°; S10-N13-C14-S15 165°; hydrogen bond N13-H···O9 2.19 Å | 6.55